## Conformers, computed (isolated molecules, atoms numbered as in the SMILES, hydrogens last, from a machine-learned potential, ±0.004 eV)

### Cc1cc(CO[C@]2(N)CCCN2)ccn1

conformer	shape	ΔE (eV)
1	C3-C4-C5-O6 143°; C4-C5-O6-C7 -91°; C5-O6-C7-N8 -65°; O6-C7-N8-H22 177°	0.000
2	C3-C4-C5-O6 -174°; C4-C5-O6-C7 179°; C5-O6-C7-N8 -65°; O6-C7-N8-H22 178°	0.032
3	C3-C4-C5-O6 -157°; C4-C5-O6-C7 100°; C5-O6-C7-N8 65°; O6-C7-N8-H22 57°	0.037
4	C3-C4-C5-O6 -3°; C4-C5-O6-C7 -178°; C5-O6-C7-N8 57°; O6-C7-N8-H22 58°	0.082
5	C3-C4-C5-O6 27°; C4-C5-O6-C7 93°; C5-O6-C7-N8 -52°; O6-C7-N8-H22 70°	0.092

### C#C[C@H]1N[C@H]1c1ccc(F)cc1

conformer	shape	ΔE (eV)
1	N4-C5-C6-C7 9°	0.000
2	N4-C5-C6-C7 -40°	0.041

### C#C[C@H]1N[C@@H]1c1ccc(F)cc1

conformer	shape	ΔE (eV)
1	N4-C5-C6-C7 170°	0.000
2	N4-C5-C6-C7 -124°	0.141

### FCSSCc1ccc(Cl)cc1

conformer	shape	ΔE (eV)
1	F1-C2-S3-S4 -77°; C2-S3-S4-C5 82°; S3-S4-C5-C6 58°; S4-C5-C6-C7 -102°	0.000
2	F1-C2-S3-S4 78°; C2-S3-S4-C5 92°; S3-S4-C5-C6 -62°; S4-C5-C6-C7 -75°	0.010
3	F1-C2-S3-S4 75°; C2-S3-S4-C5 -85°; S3-S4-C5-C6 -178°; S4-C5-C6-C7 -91°	0.026
4	F1-C2-S3-S4 85°; C2-S3-S4-C5 -98°; S3-S4-C5-C6 63°; S4-C5-C6-C7 -107°	0.047

### C#C[C@H]1CCC[C@H](SC)C1

conformer	shape	ΔE (eV)
1	C6-C7-S8-C9 165°; C2 on C3 axial; S8 on C7 equatorial	0.000
2	C6-C7-S8-C9 70°; C2 on C3 axial; S8 on C7 equatorial	0.007
3	C6-C7-S8-C9 -63°; C2 on C3 axial; S8 on C7 equatorial	0.029
4	C6-C7-S8-C9 166°	0.238
5	C6-C7-S8-C9 164°	0.243

### N#CN(CF)C(=O)O

conformer	shape	ΔE (eV)
1	C2-N3-C4-F5 82°; C2-N3-C6-O7 -177°; N3-C6-O8-H11 179°	0.000
2	C2-N3-C4-F5 -87°; C2-N3-C6-O7 -5°; N3-C6-O8-H11 180°	0.063
3	C2-N3-C4-F5 -79°; C2-N3-C6-O7 177°; N3-C6-O8-H11 3°	0.149